# Computed conformers (isolated molecules, atoms numbered as in the SMILES, hydrogens last, machine-learned potential, ±0.1 kcal/mol)

## COC(=O)c1cccc(/C=N\c2cncnn2)c1

{"conformer": "1", "shape": "C1-O2-C3-O4 1°; O2-C3-C5-C6 179°; C8-C9-C10-N11 -154°; C10-N11-C12-C13 -124°", "delta_e_kcal_per_mol": 0.00}
{"conformer": "2", "shape": "C1-O2-C3-O4 -1°; O2-C3-C5-C6 2°; C8-C9-C10-N11 -153°; C10-N11-C12-C13 -126°", "delta_e_kcal_per_mol": 0.23}
{"conformer": "3", "shape": "C1-O2-C3-O4 0°; O2-C3-C5-C6 3°; C8-C9-C10-N11 -28°; C10-N11-C12-C13 125°", "delta_e_kcal_per_mol": 0.44}
{"conformer": "4", "shape": "C1-O2-C3-O4 0°; O2-C3-C5-C6 180°; C8-C9-C10-N11 -27°; C10-N11-C12-C13 125°", "delta_e_kcal_per_mol": 0.47}
{"conformer": "5", "shape": "C1-O2-C3-O4 0°; O2-C3-C5-C6 1°; C8-C9-C10-N11 33°; C10-N11-C12-C13 82°", "delta_e_kcal_per_mol": 0.50}

## COC(=O)c1cccc(CBr)c1

{"conformer": "1", "shape": "C1-O2-C3-O4 0°; O2-C3-C5-C6 -180°; C8-C9-C10-Br11 -91°", "delta_e_kcal_per_mol": 0.00}
{"conformer": "2", "shape": "C1-O2-C3-O4 0°; O2-C3-C5-C6 2°; C8-C9-C10-Br11 -83°", "delta_e_kcal_per_mol": 0.01}